Conformers, calculated (gas phase, atoms numbered as in the SMILES, hydrogens last, machine-learned potential, ±0.4 kJ/mol)

CS(=O)(=O)c1c(NN)cccc1B(O)OC/C=N/O:

conformer	shape	relative energy (kJ/mol)
1	C1-S2-C5-C6 87°; C5-C6-N7-N8 166°; C6-N7-N8-H24 144°; C11-C12-B13-O14 68°; C12-B13-O14-H29 13°; hydrogen bond N7-H···O4 1.93 Å	0.00
2	C1-S2-C5-C6 86°; C5-C6-N7-N8 167°; C6-N7-N8-H24 144°; C11-C12-B13-O14 -96°; C12-B13-O14-H29 177°; hydrogen bond N7-H···O3 1.94 Å	1.50
3	C1-S2-C5-C6 -85°; C5-C6-N7-N8 -166°; C6-N7-N8-H24 -77°; C11-C12-B13-O14 94°; C12-B13-O14-H29 -178°; hydrogen bond N7-H···O3 1.97 Å	7.39
4	C1-S2-C5-C6 84°; C5-C6-N7-N8 167°; C6-N7-N8-H24 77°; C11-C12-B13-O14 -95°; C12-B13-O14-H29 178°; hydrogen bond N7-H···O3 1.97 Å	10.64
5	C1-S2-C5-C6 83°; C5-C6-N7-N8 168°; C6-N7-N8-H24 76°; C11-C12-B13-O14 70°; C12-B13-O14-H29 15°; hydrogen bond N7-H···O3 1.97 Å	30.59

CS(=O)(=O)c1c(NN)cccc1B(O)OC/C=N\O:

conformer	shape	relative energy (kJ/mol)
1	C1-S2-C5-C6 86°; C5-C6-N7-N8 166°; C6-N7-N8-H24 144°; C11-C12-B13-O14 -95°; C12-B13-O14-H29 178°; hydrogen bond N7-H···O4 1.94 Å	0.00
2	C1-S2-C5-C6 83°; C5-C6-N7-N8 166°; C6-N7-N8-H24 146°; C11-C12-B13-O14 67°; C12-B13-O14-H29 -175°; hydrogen bond N7-H···O4 1.94 Å; hydrogen bond O14-H···O19 1.91 Å	4.92
3	C1-S2-C5-C6 83°; C5-C6-N7-N8 167°; C6-N7-N8-H24 146°; C11-C12-B13-O14 -98°; C12-B13-O14-H29 180°; hydrogen bond N7-H···O4 1.95 Å	11.46
4	C1-S2-C5-C6 84°; C5-C6-N7-N8 167°; C6-N7-N8-H24 76°; C11-C12-B13-O14 70°; C12-B13-O14-H29 13°; hydrogen bond N7-H···O3 1.96 Å	13.54

CS(=O)(=O)c1c([N+](=O)[O-])cc(CN)c(C(F)F)c1S:

conformer	shape	relative energy (kJ/mol)
1	C1-S2-C5-C6 97°; C5-C6-N7-O8 124°; C10-C11-C12-N13 19°; C11-C12-N13-H26 78°; C11-C14-C15-F16 -50°	0.00
2	C1-S2-C5-C6 96°; C5-C6-N7-O8 123°; C10-C11-C12-N13 85°; C11-C12-N13-H26 -56°; C11-C14-C15-F16 50°	1.14
3	C1-S2-C5-C6 97°; C5-C6-N7-O8 -62°; C10-C11-C12-N13 77°; C11-C12-N13-H26 -169°; C11-C14-C15-F16 48°	2.67
4	C1-S2-C5-C6 97°; C5-C6-N7-O8 -62°; C10-C11-C12-N13 -84°; C11-C12-N13-H26 56°; C11-C14-C15-F16 -56°	2.92
5	C1-S2-C5-C6 -98°; C5-C6-N7-O8 59°; C10-C11-C12-N13 115°; C11-C12-N13-H26 -178°; C11-C14-C15-F16 119°	6.26

CS(=O)(=O)c1c([N+](=O)[O-])nnn1C/C(Cl)=C/[C@@H]1CCCNC1:

conformer	shape	relative energy (kJ/mol)
1	C1-S2-C5-C6 43°; C5-C6-N7-O8 -168°; N11-N12-C13-C14 105°; N12-C13-C14-Cl15 -60°; C14-C16-C17-C18 -135°; C16 on C17 equatorial	0.00
2	C1-S2-C5-C6 72°; C5-C6-N7-O8 153°; N11-N12-C13-C14 70°; N12-C13-C14-Cl15 59°; C14-C16-C17-C18 -109°; C16 on C17 equatorial	6.41
3	C1-S2-C5-C6 79°; C5-C6-N7-O8 -29°; N11-N12-C13-C14 -99°; N12-C13-C14-Cl15 -170°; C14-C16-C17-C18 60°; C16 on C17 equatorial	11.71
4	C1-S2-C5-C6 85°; C5-C6-N7-O8 -32°; N11-N12-C13-C14 -107°; N12-C13-C14-Cl15 55°; C14-C16-C17-C18 -107°	17.20
5	C1-S2-C5-C6 -66°; C5-C6-N7-O8 14°; N11-N12-C13-C14 -98°; N12-C13-C14-Cl15 -173°; C14-C16-C17-C18 -115°	22.75

CS(=O)(=O)c1c2ccccc2c(Cc2ccccc2)c2ncsc12:

conformer	shape	relative energy (kJ/mol)
1	C1-S2-C5-C6 -69°; C11-C12-C13-C14 76°; C12-C13-C14-C15 50°	0.00
2	C1-S2-C5-C6 -70°; C11-C12-C13-C14 77°; C12-C13-C14-C15 -126°	0.13
3	C1-S2-C5-C6 70°; C11-C12-C13-C14 76°; C12-C13-C14-C15 53°	0.48

CS(=O)(=O)c1c[nH]c(B(O)O)n1:

conformer	shape	relative energy (kJ/mol)
1	C1-S2-C5-C6 122°; N7-C8-B9-O10 179°; C8-B9-O10-H18 -1°; C8-B9-O11-H19 179°	0.00
2	C1-S2-C5-C6 -127°; N7-C8-B9-O10 -2°; C8-B9-O10-H18 -180°; C8-B9-O11-H19 179°	28.04